## Geometry, calculated (isolated molecules, Å, at the energy minimum)

### COC/C=C/c1cccc(N(C)C)c1, C12H17NO

31
COC/C=C/c1cccc(N(C)C)c1 C12H17NO
C 0.909 -0.298 -3.779
H -0.794 2.780 0.891
H 4.131 0.210 -3.872
H 3.198 -0.278 -2.439
C -1.614 2.478 1.540
H 0.947 -1.366 -4.024
C -0.480 0.133 0.491
H 0.495 0.904 -1.986
C -0.045 -1.061 -0.088
H -2.810 0.746 3.644
H -0.238 -3.042 2.652
H 0.436 -2.152 -1.897
O 2.133 0.327 -4.121
H 0.365 -3.143 0.251
H -1.895 3.341 2.137
C -0.297 -2.151 2.041
C 3.243 -0.313 -3.530
C -1.897 1.351 3.695
H -2.166 2.361 3.993
H -2.466 2.194 0.909
H 0.161 0.174 -4.416
H -0.982 -0.959 3.665
C 0.552 -0.121 -2.337
C 0.326 -1.144 -1.506
H 3.301 -1.362 -3.842
C -0.807 0.211 1.851
H -1.255 0.940 4.471
N -1.197 1.414 2.429
H -0.576 1.004 -0.136
C -0.718 -0.965 2.619
C 0.040 -2.212 0.695

Rotational constants (GHz): 1.275, 0.298, 0.256

### COC/C=C\c1cccc(N(C)C)c1, C12H17NO

31
COC/C=C\c1cccc(N(C)C)c1 C12H17NO
C -0.304 1.199 -0.847
H 2.741 -3.076 1.591
H 1.171 -2.074 3.049
H -2.113 3.665 0.631
C -1.687 2.682 0.482
H 2.237 -3.349 -0.092
C 2.153 -2.678 0.758
H 0.869 2.908 -2.643
H 2.557 -1.696 0.486
H 1.225 1.611 -3.771
C 0.598 -1.704 2.191
C -0.608 0.171 0.059
H -0.227 -0.886 -2.637
C -0.851 -1.631 2.547
C 0.718 -0.411 -2.346
H -1.222 -2.388 3.227
H -2.712 -0.703 2.525
N 0.545 0.966 -1.926
H 0.979 -0.711 1.932
H -0.461 2.059 -3.451
C -1.971 1.664 1.380
H 1.396 -0.432 -3.196
C -1.705 -0.688 2.124
H -2.611 1.842 2.232
H -0.239 -0.829 -0.101
C -0.868 2.465 -0.619
C -1.413 0.399 1.175
H 1.165 -1.005 -1.552
O 0.788 -2.588 1.094
C 0.532 1.937 -3.000
H -0.684 3.281 -1.299

Rotational constants (GHz): 0.856, 0.539, 0.349

### COC/C=C/c1cccc(NC(C)=O)c1, C12H15NO2

30
COC/C=C/c1cccc(NC(C)=O)c1 C12H15NO2
N 2.411 -1.666 -1.599
H 0.095 0.906 1.668
H -1.517 -1.331 -3.822
H 4.618 -3.226 -0.475
H -3.178 3.873 3.276
C -0.960 -1.096 -2.926
C -1.561 -0.377 -1.899
C 3.325 -1.538 -0.587
C 4.649 -2.210 -0.869
C -3.657 2.902 3.121
H -3.679 2.367 4.075
C -0.944 1.125 1.449
C -1.652 1.909 2.501
H -4.674 3.056 2.774
H 0.824 -2.072 -3.609
H -2.588 -0.050 -1.992
C -1.511 0.706 0.314
C -0.845 -0.066 -0.743
H 1.062 -0.274 0.258
H -1.125 2.860 2.668
H -2.550 0.955 0.141
C 0.484 -0.492 -0.623
O 3.106 -0.962 0.461
O -2.985 2.155 2.135
C 0.355 -1.514 -2.809
H 4.881 -2.256 -1.931
C 1.080 -1.212 -1.651
H 5.428 -1.665 -0.346
H -1.617 1.360 3.453
H 2.723 -2.167 -2.412

Rotational constants (GHz): 1.018, 0.258, 0.206

### COC/C=C/c1cccc(S)c1, C10H12OS

24
COC/C=C/c1cccc(S)c1 C10H12OS
C -1.320 2.681 -0.280
H 2.248 -0.530 -1.542
C 1.136 -3.488 -0.317
H 0.041 4.199 2.265
S -1.145 -4.296 0.896
H -1.482 -1.439 0.353
C 0.345 -0.815 -0.592
H -0.653 3.106 -1.040
C 1.586 -1.243 -1.069
H 0.585 1.171 -1.427
C -0.997 1.234 -0.074
H 0.722 4.016 0.633
C -0.505 -1.748 0.008
C -0.021 0.599 -0.731
H -2.347 2.793 -0.626
H 1.439 -4.520 -0.208
C -0.115 -3.075 0.149
C 1.977 -2.569 -0.925
C 0.077 3.557 1.390
H -2.169 -3.484 1.175
O -1.246 3.434 0.916
H 2.943 -2.889 -1.289
H 0.501 2.590 1.668
H -1.599 0.716 0.665

Rotational constants (GHz): 1.550, 0.334, 0.292

### COC/C=C\c1cccc(S)c1, C10H12OS

24
COC/C=C\c1cccc(S)c1 C10H12OS
C -0.591 0.030 1.303
C -0.276 2.807 1.447
O 0.036 -1.643 -1.929
H 1.487 -2.660 -0.882
H -0.530 2.204 -2.116
C -0.199 -2.266 0.361
C -0.545 0.798 0.136
H -1.365 -1.861 2.035
H 1.292 -0.956 -0.441
H 1.433 -0.330 -2.715
C 0.750 -1.866 -0.722
H -0.268 2.537 3.569
S -0.311 3.188 -1.239
C -0.507 0.671 2.542
C -0.343 2.048 2.609
H -0.431 -3.320 0.439
C 0.911 -1.259 -2.966
C -0.751 -1.431 1.252
H 0.310 -1.106 -3.858
H -0.559 0.085 3.450
H -0.663 0.308 -0.821
H 1.657 -2.035 -3.162
H -0.155 3.880 1.502
C -0.384 2.179 0.207

Rotational constants (GHz): 1.008, 0.612, 0.396